## Conformers of Cc1nc(CCO)[nH]c1NCc1cccnc1 (calculated, gas phase, atoms numbered as in the SMILES, hydrogens last, ±0.004 eV)

conformer	shape	relative energy (eV)
1	N3-C4-C5-C6 25°; C4-C5-C6-O7 -63°; C5-C6-O7-H25 57°; N8-C9-N10-C11 -97°; C9-N10-C11-C12 63°; hydrogen bond O7-H···N3 2.01 Å	0.000
2	N3-C4-C5-C6 32°; C4-C5-C6-O7 -64°; C5-C6-O7-H25 55°; N8-C9-N10-C11 99°; C9-N10-C11-C12 -61°; hydrogen bond O7-H···N3 2.01 Å	0.002
3	N3-C4-C5-C6 27°; C4-C5-C6-O7 -64°; C5-C6-O7-H25 57°; N8-C9-N10-C11 -87°; C9-N10-C11-C12 70°; hydrogen bond O7-H···N3 2.02 Å	0.015
4	N3-C4-C5-C6 -22°; C4-C5-C6-O7 64°; C5-C6-O7-H25 -59°; N8-C9-N10-C11 101°; C9-N10-C11-C12 -178°; hydrogen bond O7-H···N3 2.03 Å	0.056
5	N3-C4-C5-C6 139°; C4-C5-C6-O7 66°; C5-C6-O7-H25 -179°; N8-C9-N10-C11 -82°; C9-N10-C11-C12 70°; hydrogen bond N8-H···O7 2.17 Å	0.094